Deprotonation enthalpies, computed (isolated molecules, 298.15 K, ±0.5 kcal/mol):

N#CCC=CC1CC1:

ion formed,atom,deprotonation enthalpy (kcal/mol)
N#C[CH-]C=CC1CC1,C,354.3

CC(=O)Oc1cc(C(N)=O)ccn1:

ion formed,atom,deprotonation enthalpy (kcal/mol)
CC(=O)Oc1cc(C([NH-])=O)ccn1,N,344.5
[CH2-]C(=O)Oc1cc(C(N)=O)ccn1,C,353.2

N#CCC(=O)CCC(=O)O:

ion formed,atom,deprotonation enthalpy (kcal/mol)
N#CCC(=O)CCC(=O)[O-],O,331.5
N#C[CH-]C(=O)CCC(=O)O,C,334.4
N#CCC(=O)[CH-]CC(=O)O,C,348.2
N#CCC(=O)C[CH-]C(=O)O,C,349.6

Cc1cccc(NC(=O)CC=O)c1:

ion formed,atom,deprotonation enthalpy (kcal/mol)
Cc1cccc(NC(=O)[CH-]C=O)c1,C,330.0
Cc1cccc([N-]C(=O)CC=O)c1,N,342.0

NCC(CCl)CCC(F)(F)F:

ion formed,atom,deprotonation enthalpy (kcal/mol)
[NH-]CC(CCl)CCC(F)(F)F,N,380.0

CC#CCC(Cl)OC(C)=O:

ion formed,atom,deprotonation enthalpy (kcal/mol)
[CH2-]C(=O)OC(Cl)CC#CC,C,360.2

O=C(O)CCC(=O)CCC(=O)O:

ion formed,atom,deprotonation enthalpy (kcal/mol)
O=C(O)C[CH-]C(=O)CCC(=O)O,C,326.0
O=C(O)[CH-]CC(=O)CCC(=O)O,C,353.8

CC(C)(C)c1cc(C(N)=O)n[nH]1:

ion formed,atom,deprotonation enthalpy (kcal/mol)
CC(C)(C)c1cc(C(N)=O)n[n-]1,N,340.6
CC(C)(C)c1cc(C([NH-])=O)n[nH]1,N,364.9